Heats of reaction (computed, isolated molecules, 298.15 K, ±3 kJ/mol)

reaction	type	heat of reaction (kJ/mol)	Gibbs energy of reaction (kJ/mol)
C=CCC(O)Br + Cl → CC(Cl)CC(O)Br	addition of hydrogen chloride to the C=C bond	-72.0	-27.1
C=CCC(O)Br + Br → OC(Br)CCCBr	addition of hydrogen bromide to the C=C bond	-68.7	-22.9
C=CCC(O)Br + [H][H] → CCCC(O)Br	hydrogenation of the C=C bond	-123.4	-88.8
C=CCC(O)Br → C=CC=CO + Br	loss of hydrogen bromide	56.9	12.3
C=CCC(O)CB(O)O → C=CC=CCB(O)O + O	loss of water	33.5	-14.8
C=CCC(O)CB(O)O + ClCl → C=CC(Cl)C(O)CB(O)O + Cl	chlorination of a saturated carbon	-134.1	-130.2
C=CCC(O)CB(O)O + ClCl → C=CCC(O)C(Cl)B(O)O + Cl	chlorination of a saturated carbon	-119.3	-113.9
C=CCC(O)CB(O)O + C → C=C + CCC(O)CB(O)O	exchange of groups with methane	23.6	20.7
C=CCC(O)CC(C)(C)C + BrBr → CC(C)(C)CC(O)CC(Br)CBr	addition of bromine to the C=C bond	-114.7	-64.5
C=CCC(O)CC(C)(C)C + O → CC(C)(C)CC(O)CCCO	addition of water to the C=C bond	-35.1	13.1
C=CCC(O)CC(C)(C)C + Br → CC(C)(C)CC(O)CCCBr	addition of hydrogen bromide to the C=C bond	-66.4	-20.2
C=CCC(O)CC(C)(C)C + C → C=C + CCC(O)CC(C)(C)C	exchange of groups with methane	28.3	23.4